Tautomers, computed (isolated molecules, 298.15 K, from a machine-learned potential, ±0.4 kcal/mol)

tautomer A: tautomer B | ΔH (A to B) (kcal/mol) | ΔG (A to B) (kcal/mol)
C=CCCCC=C(O)O: C=CCCCCC(=O)O | -24.9 | -26.1
NN=c1[nH][nH]nc1S: NNc1nn[nH]c1S | -12.0 | -12.6
N=NC1=C(S)NNN1: NNc1nn[nH]c1S | -38.2 | -38.8
NNc1n[nH]nc1S: NNc1nn[nH]c1S | 3.9 | 4.0
N=NC1NNN=C1S: NNc1nn[nH]c1S | -30.1 | -30.6